Calculated positions (nm) and forces (kJ/mol/nm, ±9), one bond to hydrogen stretched or pressed. Atoms in the order of the SMILES, hydrogens last

molecule,bond,relaxed length (nm),length (nm),"force on H, away from its neighbour (kJ/mol/nm)",energy above the relaxed shape (kJ/mol)
COc1ccc(COP(=O)(OC)OC)cc1,C1–H19,0.1085,0.1409,-4476,98.2
CC(C)c1cccc(/C=C/[C@@H]2CO2)c1,C3–H20,0.1090,0.0959,6131,35.2
C[S@@](=O)COC(=O)/C=C/c1ccc(F)cc1,C4–H20,0.1086,0.1412,-4397,96.7

**COc1ccc(COP(=O)(OC)OC)cc1**

C1: at (0.3603, 0.3144, -0.0410); force (2097, 2090, -2109)
O2: at (0.2352, 0.3207, -0.1066); force (376, 146, -53)
C3: at (0.1327, 0.2515, -0.0505); force (-38, -49, 40)
C4: at (0.0101, 0.2604, -0.1172); force (19, 7, 3)
C5: at (-0.1003, 0.1938, -0.0675); force (4, 9, 0)
C6: at (-0.0913, 0.1166, 0.0488); force (19, -7, 5)
C7: at (-0.2095, 0.0391, 0.0977); force (13, -25, 24)
O8: at (-0.2326, -0.0785, 0.0163); force (-3, 0, -9)
P9: at (-0.1449, -0.2070, 0.0394); force (37, 24, -9)
O10: at (-0.0589, -0.2024, 0.1575); force (-2, 0, 0)
O11: at (-0.2551, -0.3182, 0.0347); force (-19, -18, -3)
C12: at (-0.2133, -0.4546, 0.0484); force (-20, -2, 1)
O13: at (-0.0684, -0.2336, -0.0960); force (-17, 1, 14)
C14: at (0.0538, -0.1628, -0.1211); force (8, -4, 33)
C15: at (0.0310, 0.1082, 0.1139); force (-14, -14, 0)
C16: at (0.1433, 0.1753, 0.0655); force (6, 14, 4)
H17: at (0.3977, 0.2119, -0.0369); force (164, 124, -195)
H18: at (0.3538, 0.3546, 0.0602); force (146, 197, -150)
H19: at (0.4484, 0.3934, -0.1175); force (-2775, -2517, 2449)
H20: at (0.0043, 0.3204, -0.2069); force (1, 2, -2)
H21: at (-0.1948, 0.2008, -0.1197); force (-2, 0, -2)
H22: at (-0.1956, 0.0082, 0.2011); force (-1, 9, -6)
H23: at (-0.3014, 0.0965, 0.0887); force (-13, 9, -6)
H24: at (-0.1524, -0.4664, 0.1378); force (2, 0, 3)
H25: at (-0.1571, -0.4852, -0.0395); force (4, -3, -5)
H26: at (-0.3039, -0.5135, 0.0570); force (13, 4, 0)
H27: at (0.0331, -0.0577, -0.1406); force (2, 6, -3)
H28: at (0.1205, -0.1719, -0.0355); force (-14, 3, -23)
H29: at (0.0982, -0.2087, -0.2087); force (7, -4, -7)
H30: at (0.0399, 0.0461, 0.2020); force (-2, 0, 0)
H31: at (0.2370, 0.1669, 0.1185); force (0, -4, 5)

**CC(C)c1cccc(/C=C/[C@@H]2CO2)c1**

C1: at (-0.2035, -0.3125, 0.0102); force (14, -30, 31)
C2: at (-0.1168, -0.2186, 0.0938); force (-22, 124, -31)
C3: at (-0.1526, -0.2295, 0.2419); force (-704, 5486, -1808)
C4: at (-0.1268, -0.0757, 0.0457); force (12, 20, -41)
C5: at (-0.2500, -0.0094, 0.0426); force (12, -17, 0)
C6: at (-0.2582, 0.1217, -0.0017); force (16, 16, -2)
C7: at (-0.1436, 0.1889, -0.0431); force (-16, 5, -4)
C8: at (-0.0194, 0.1254, -0.0404); force (23, 46, -12)
C9: at (0.0992, 0.2003, -0.0833); force (-24, -43, 15)
C10: at (0.2263, 0.1590, -0.0771); force (20, 12, -10)
C11: at (0.3384, 0.2416, -0.1240); force (0, -23, 12)
C12: at (0.4624, 0.1806, -0.1730); force (11, 8, 3)
O13: at (0.4571, 0.2385, -0.0429); force (4, 1, -3)
C14: at (-0.0134, -0.0072, 0.0039); force (-34, -42, 13)
H15: at (-0.3091, -0.2870, 0.0202); force (2, -3, -3)
H16: at (-0.1908, -0.4156, 0.0433); force (-12, 21, -17)
H17: at (-0.1774, -0.3066, -0.0954); force (0, -3, 3)
H18: at (-0.0126, -0.2492, 0.0819); force (15, -11, 1)
H19: at (-0.0897, -0.1644, 0.3025); force (-25, 87, -41)
H20: at (-0.1417, -0.3197, 0.2726); force (712, -5773, 1937)
H21: at (-0.2565, -0.2007, 0.2586); force (10, 98, -37)
H22: at (-0.3397, -0.0607, 0.0746); force (-6, -2, 6)
H23: at (-0.3538, 0.1721, -0.0041); force (-6, 0, 0)
H24: at (-0.1503, 0.2913, -0.0775); force (4, -5, 4)
H25: at (0.0796, 0.2992, -0.1233); force (-4, 23, -6)
H26: at (0.2529, 0.0624, -0.0359); force (-2, -1, 1)
H27: at (0.3129, 0.3404, -0.1605); force (-8, 15, -7)
H28: at (0.5232, 0.2341, -0.2448); force (-8, -7, 2)
H29: at (0.4705, 0.0726, -0.1746); force (-1, -1, -3)
H30: at (0.0817, -0.0590, 0.0057); force (18, -4, -1)

**C[S@@](=O)COC(=O)/C=C/c1ccc(F)cc1**

C1: at (0.3703, 0.1601, -0.1027); force (-63, -39, 8)
S2: at (0.4853, 0.0811, 0.0099); force (85, -144, 299)
O3: at (0.4797, 0.1566, 0.1369); force (13, 29, -74)
C4: at (0.3922, -0.0735, 0.0326); force (1518, -1640, 2888)
O5: at (0.2579, -0.0531, 0.0721); force (398, -38, 133)
C6: at (0.1634, -0.0709, -0.0237); force (-42, -92, -89)
O7: at (0.1887, -0.1026, -0.1373); force (2, 4, -6)
C8: at (0.0299, -0.0457, 0.0323); force (-5, 15, 28)
C9: at (-0.0783, -0.0587, -0.0456); force (3, 1, -16)
C10: at (-0.2173, -0.0373, -0.0065); force (34, -13, -8)
C11: at (-0.2544, 0.0051, 0.1217); force (-7, 12, 20)
C12: at (-0.3875, 0.0241, 0.1547); force (-9, -8, -35)
C13: at (-0.4839, 0.0001, 0.0580); force (6, -4, 19)
F14: at (-0.6128, 0.0185, 0.0898); force (1, 0, -5)
C15: at (-0.4518, -0.0418, -0.0697); force (-22, 5, -7)
C16: at (-0.3177, -0.0602, -0.1009); force (4, -5, -37)
H17: at (0.3567, 0.0983, -0.1912); force (-2, 3, -1)
H18: at (0.4147, 0.2558, -0.1287); force (15, -8, 9)
H19: at (0.2761, 0.1758, -0.0506); force (0, 11, -6)
H20: at (0.4576, -0.1397, 0.1388); force (-2005, 2058, -3329)
H21: at (0.3981, -0.1304, -0.0601); force (74, -159, 149)
H22: at (0.0256, -0.0173, 0.1364); force (1, 2, 3)
H23: at (-0.0612, -0.0884, -0.1486); force (-3, 1, 3)
H24: at (-0.1788, 0.0241, 0.1966); force (1, -2, 1)
H25: at (-0.4176, 0.0570, 0.2529); force (-4, 7, 24)
H26: at (-0.5301, -0.0592, -0.1419); force (8, 0, 7)
H27: at (-0.2903, -0.0929, -0.2004); force (-1, 5, 22)